Distorted molecules, calculated positions (Å) and forces (kJ/mol/Å, ±0.9). Atoms in the order of the SMILES, hydrogens last

# N#C[C@H](O)COP(=O)(O)O

Energy above the relaxed shape: 110.5 kJ/mol

{"atoms": ["N", "C", "C", "O", "C", "O", "P", "O", "O", "O", "H", "H", "H", "H", "H", "H"],
 "positions": [[0.948, -0.785, 2.215], [1.205, 0.141, 1.548], [1.132, 1.217, 0.516], [0.116, 2.244, 0.88], [1.061, 0.625, -0.844], [0.255, -0.628, -0.975], [-1.227, -0.86, -0.425], [-1.826, 0.498, 0.094], [-2.072, -1.47, -1.605], [-1.082, -2.07, 0.441], [2.036, 1.699, 0.562], [-0.699, 1.76, 0.701], [0.518, 1.335, -1.458], [1.988, 0.363, -1.283], [-1.815, -2.32, -1.768], [-0.469, -1.942, 1.248]],
 "forces": [[56.7, 100.4, -66.6], [-131.5, -97.4, 32.9], [-188.4, 48.2, 197.6], [210.4, -194.2, -78.1], [-318.4, -96.3, -108.3], [56.7, 53.0, 35.3], [-136.0, 691.1, -85.4], [179.4, -441.4, -136.2], [-68.1, 361.3, 77.8], [126.6, -209.3, 386.3], [205.2, 150.2, 8.0], [-85.6, -11.9, -4.3], [32.5, 30.6, -18.4], [87.5, -19.2, -7.6], [82.8, -344.3, -83.1], [-109.6, -20.8, -150.1]]}

# C[Si](C)(C)/C=C(\F)C1CC1

Energy above the relaxed shape: 116.9 kJ/mol

{"atoms": ["C", "Si", "C", "C", "C", "C", "F", "C", "C", "C", "H", "H", "H", "H", "H", "H", "H", "H", "H", "H", "H", "H", "H", "H", "H"],
 "positions": [[1.862, -0.411, -2.185], [0.853, -1.223, -0.759], [0.052, -2.663, -1.275], [1.927, -1.544, 0.717], [-0.484, 0.038, -0.389], [-0.345, 1.28, 0.198], [1.032, 1.711, 0.307], [-1.221, 2.258, 0.733], [-1.573, 2.27, 2.185], [-2.636, 1.889, 1.15], [2.353, 0.558, -1.794], [2.709, -1.11, -2.441], [1.231, -0.208, -3.039], [-0.614, -3.186, -0.618], [-0.622, -2.481, -2.212], [0.828, -3.446, -1.667], [2.778, -2.25, 0.456], [2.434, -0.591, 1.135], [1.407, -2.009, 1.56], [-1.518, -0.322, -0.28], [-1.07, 3.255, 0.361], [-1.221, 1.515, 2.797], [-1.708, 3.174, 2.707], [-2.886, 0.906, 1.07], [-3.383, 2.59, 0.901]],
 "forces": [[142.8, -11.6, 159.6], [157.0, 385.4, 11.4], [-116.7, -374.6, -398.9], [196.4, 55.7, 79.9], [-76.4, 174.1, 212.9], [319.0, -290.7, -155.1], [-181.1, -24.0, -14.0], [-117.5, 104.5, 59.1], [-134.3, -15.4, -103.6], [218.7, 206.6, 46.2], [-88.6, -138.3, -63.8], [-78.2, 69.2, -10.0], [2.7, 5.8, -22.6], [-11.5, -18.2, 68.7], [118.9, -6.6, 141.4], [-122.9, 120.5, 74.6], [-89.6, 72.5, 16.4], [-86.7, -136.9, -77.4], [-11.2, 6.2, -15.3], [22.3, 17.9, -47.8], [-3.7, 15.8, -40.4], [64.3, -145.6, 83.7], [2.9, 106.2, 15.3], [-61.5, -237.6, -13.3], [-64.9, 59.4, -7.1]]}

# CC(=O)O/C=C\C(=O)CO

Energy above the relaxed shape: 31.0 kJ/mol

{"atoms": ["C", "C", "O", "O", "C", "C", "C", "O", "C", "O", "H", "H", "H", "H", "H", "H", "H", "H"],
 "positions": [[2.612, -0.579, -1.123], [1.34, -0.29, -1.773], [1.1, -0.309, -2.991], [0.373, -0.118, -0.799], [-0.891, 0.16, -1.222], [-1.879, 0.383, -0.394], [-1.882, 0.397, 1.091], [-2.871, 0.636, 1.72], [-0.547, 0.185, 1.861], [-0.762, 0.284, 3.233], [2.576, -1.48, -0.486], [3.418, -0.739, -1.906], [2.945, 0.315, -0.511], [-1.021, 0.148, -2.313], [-2.863, 0.554, -0.774], [-0.14, -0.776, 1.586], [0.176, 0.932, 1.529], [-1.689, 0.45, 3.339]],
 "forces": [[277.3, 47.8, -2.2], [-160.0, -68.0, -283.3], [48.8, 35.8, 318.2], [30.9, 24.3, -40.2], [77.3, -34.9, -173.2], [-129.5, 8.4, 168.8], [245.7, -3.0, -46.4], [-123.2, 12.0, 55.3], [-76.0, 32.5, -37.9], [85.6, -21.3, 3.1], [-20.6, 56.3, -19.6], [-108.2, 15.3, 86.0], [-48.6, -107.9, -45.4], [12.1, 5.4, 59.6], [-27.8, 11.6, -46.1], [12.5, -43.5, -3.1], [-3.6, 10.7, -7.7], [-92.6, 18.2, 14.5]]}